## Isomers, computed (gas phase, 298.15 K)

### C11H22N2O3SSi (±1.2 kJ/mol)

isomer: enthalpy above the lowest of these (kJ/mol)
C=C([C@@H]1CCNC1)[Si](C)(C)[C@@H](O[C@H](C)S)[N+](=O)[O-]: 5.0
C=C([C@@H]1CCNC1)[Si](C)(C)[C@H](O[C@H](C)S)[N+](=O)[O-]: 18.0
C=C([C@@H]1CCNC1)[Si](C)(C)[C@@H](O[C@@H](C)S)[N+](=O)[O-]: 17.2
C=C([C@@H]1CCNC1)[Si](C)(C)[C@H](O[C@@H](C)S)[N+](=O)[O-]: 0.0

### C12H11FO2 (±1 kJ/mol)

O=C[C@@H](/C=C/c1ccc(F)cc1)[C@@H]1CO1: 1.1
O=C[C@@H](/C=C\c1ccc(F)cc1)[C@@H]1CO1: 5.3
O=C[C@@H](/C=C/c1ccc(F)cc1)[C@H]1CO1: 0.0
O=C[C@@H](/C=C\c1ccc(F)cc1)[C@H]1CO1: 3.4

### C12H21NO5S (±3 kJ/mol)

CO[C@@H]1[C@@H]([N+](=O)[O-])[C@H](CO)[C@@H](C(C)=O)CC[C@H]1SC: 240.7
COC1(S(=O)(=O)N(C=O)[C@@H]2CCCO2)CCCCC1: 0.0
CO[C@@H]1CCC[C@@H]2CO[C@H]3O[C@H](S(C)(=O)=O)N[C@H]3[C@H]21: 26.4
CO[C@@H]1CCS[C@@](N)(CC(=O)[C@@]2(O)CO2)[C@H]1CCO: 79.6
COC(=O)[C@@]12CC[C@@H](N(C)C)C[C@]1(S(C)(=O)=O)OC2: 70.1